Bonds broken and formed (calculated, isolated molecules, 298.15 K, bond dissociation enthalpies in kJ/mol, ±3 kJ/mol):

C=Cc1cc(C(=O)OC)cc(C(C)(C)C)c1 + CCl → C=Cc1cc(C)cc(C(=O)OC)c1 + CC(C)(C)Cl
Broken: C-C in C=Cc1cc(C(=O)OC)cc(C(C)(C)C)c1 414.3, C-Cl in CCl 349.7
Formed: C-C in C=Cc1cc(C)cc(C(=O)OC)c1 433.3, C-Cl in CC(C)(C)Cl 357.3
ΔH = 764.0 - 790.6 = -26.6 kJ/mol